## Reaction enthalpies from bond strengths, computed (gas phase, 298.15 K, bond dissociation enthalpies in kJ/mol, machine-learned potential, ±3 kJ/mol)

COc1ncccc1Cc1ccccc1 + ClCl (chlorine) -> ClCc1ccccc1 (chloromethylbenzene) + COc1ncccc1Cl; broken C-C in COc1ncccc1Cc1ccccc1 391, Cl-Cl in ClCl (chlorine) 242; formed C-Cl in ClCc1ccccc1 (chloromethylbenzene) 300, C-Cl in COc1ncccc1Cl 404; ΔH 633 - 704 = -71 kJ/mol

COc1cccc(C=CCC(N)=O)c1 + OO (hydrogen peroxide) -> NC(=O)O + COc1cccc(C=CCO)c1; broken C-C in COc1cccc(C=CCC(N)=O)c1 287, O-O in OO (hydrogen peroxide) 210; formed C-O in NC(=O)O 457, C-O in COc1cccc(C=CCO)c1 313; ΔH 497 - 770 = -273 kJ/mol

O=[N+]([O-])c1cccc(S(=O)(=O)NCCO)c1 + N (ammonia) -> NS(=O)(=O)c1cccc([N+](=O)[O-])c1 + NCCO (ethanolamine); broken S-N in O=[N+]([O-])c1cccc(S(=O)(=O)NCCO)c1 315, N-H in N (ammonia) 449; formed S-N in NS(=O)(=O)c1cccc([N+](=O)[O-])c1 324, N-H in NCCO (ethanolamine) 420; ΔH 764 - 744 = 20 kJ/mol

CC(=O)OOC(=O)CCC(=O)O + [H][H] (hydrogen) -> CC(=O)O (acetic acid) + O=C(O)CCC(=O)O; broken O-O in CC(=O)OOC(=O)CCC(=O)O 150, H-H in [H][H] (hydrogen) 435; formed O-H in CC(=O)O (acetic acid) 457, O-H in O=C(O)CCC(=O)O 463; ΔH 585 - 920 = -335 kJ/mol